# Computed torsional profiles of C[C@@H](N=O)c1ccc(F)cc1 (isolated molecules, the rest relaxed at each angle, atoms numbered as in the SMILES, hydrogens last, ±0.1 kcal/mol)

C1-C2-N3-O4 angle (degrees)	relative energy (kcal/mol)
0	0.5
15	0.4
30	0.7
45	1.2
60	1.4
75	1.4
90	1.3
105	1.1
120	1.1
135	1.2
150	1.5
165	2.0
180	1.9
195	1.4
210	0.8
225	0.2
240	0.0
255	0.1
270	0.3
285	0.8
300	1.4
315	1.6
330	1.4
345	0.9